**Vibrations, calculated (gas phase, harmonic)**

**C1CC[C@]23NCC[C@@H]2OCCC[C@@H]3C1, C12H21NO**

Frequencies (harmonic, cm-1): 93, 123, 146, 170, 197, 221, 257, 287, 298, 322, 361, 395, 420, 454, 490, 535, 546, 598, 649, 679, 723, 802, 804, 814, 834, 862, 887, 900, 913, 930, 962, 965, 982, 998, 1023, 1055, 1061, 1076, 1084, 1101, 1107, 1119, 1144, 1166, 1172, 1185, 1194, 1205, 1228, 1262, 1268, 1274, 1287, 1306, 1309, 1315, 1326, 1348, 1357, 1365, 1372, 1380, 1387, 1391, 1399, 1405, 1414, 1423, 1467, 1481, 1487, 1494, 1498, 1501, 1504, 1510, 1518, 1526, 2968, 2988, 2996, 3024, 3029, 3032, 3036, 3037, 3050, 3056, 3065, 3070, 3072, 3078, 3080, 3084, 3089, 3098, 3100, 3125, 3492
Zero-point energy: 847.4 kJ/mol
Entropy at 298.15 K (vibrations below 60 cm^-1 counted as 60): 439.7 J/(mol K)
Rotational constants (GHz): 0.892, 0.772, 0.524

**C/N=C(\N)Cc1ccc(OC)cc1, C10H14N2O**

Frequencies (harmonic, cm-1): 28, 32, 60, 97, 167, 180, 206, 244, 263, 294, 335, 359, 383, 424, 438, 461, 520, 536, 555, 600, 647, 681, 729, 781, 824, 840, 858, 881, 939, 954, 985, 1031, 1036, 1083, 1102, 1119, 1129, 1164, 1183, 1195, 1214, 1224, 1230, 1285, 1321, 1338, 1348, 1379, 1435, 1454, 1478, 1480, 1500, 1506, 1518, 1518, 1554, 1629, 1653, 1665, 1728, 2977, 3021, 3038, 3051, 3088, 3123, 3129, 3159, 3170, 3177, 3206, 3219, 3571, 3682
Zero-point energy: 600.6 kJ/mol
Entropy at 298.15 K (vibrations below 60 cm^-1 counted as 60): 471.7 J/(mol K)
Rotational constants (GHz): 2.306, 0.338, 0.327

**CN(C)c1cccc(Cc2ccccc2)n1, C14H16N2**

Frequencies (harmonic, cm-1): 12, 31, 48, 75, 124, 133, 163, 176, 205, 244, 275, 299, 377, 406, 411, 448, 464, 513, 547, 557, 591, 629, 682, 710, 720, 744, 770, 795, 841, 860, 870, 896, 929, 946, 988, 994, 996, 1004, 1018, 1024, 1051, 1086, 1098, 1114, 1132, 1160, 1168, 1174, 1187, 1199, 1223, 1225, 1256, 1286, 1319, 1322, 1344, 1368, 1405, 1442, 1468, 1475, 1482, 1488, 1490, 1500, 1514, 1521, 1531, 1544, 1622, 1632, 1643, 1652, 2990, 2995, 3055, 3088, 3104, 3108, 3139, 3166, 3169, 3177, 3185, 3187, 3194, 3204, 3205, 3232
Zero-point energy: 710.8 kJ/mol
Entropy at 298.15 K (vibrations below 60 cm^-1 counted as 60): 505.2 J/(mol K)
Rotational constants (GHz): 0.991, 0.309, 0.263

**COCC(=O)CCO, C5H10O3**

Frequencies (harmonic, cm-1): 48, 55, 103, 141, 173, 231, 257, 322, 424, 470, 493, 519, 633, 770, 842, 946, 968, 1024, 1088, 1103, 1145, 1186, 1190, 1216, 1241, 1253, 1275, 1386, 1400, 1411, 1429, 1442, 1475, 1495, 1502, 1512, 1518, 1763, 2985, 3003, 3031, 3037, 3047, 3063, 3089, 3111, 3150, 3810
Zero-point energy: 399.4 kJ/mol
Entropy at 298.15 K (vibrations below 60 cm^-1 counted as 60): 401.3 J/(mol K)
Rotational constants (GHz): 4.912, 0.968, 0.859

**C=C[C@@H](CC#N)C[C@H](C=C)CF, C10H14FN**

Frequencies (harmonic, cm-1): 38, 44, 70, 79, 98, 114, 134, 160, 243, 272, 300, 304, 335, 362, 382, 458, 477, 516, 640, 691, 731, 804, 841, 893, 924, 943, 946, 950, 990, 1020, 1022, 1027, 1051, 1096, 1117, 1121, 1154, 1190, 1228, 1257, 1277, 1284, 1302, 1319, 1326, 1342, 1367, 1375, 1401, 1423, 1467, 1467, 1483, 1492, 1518, 1694, 1696, 2295, 3025, 3041, 3048, 3056, 3071, 3075, 3104, 3117, 3128, 3138, 3144, 3146, 3236, 3237
Zero-point energy: 574.9 kJ/mol
Entropy at 298.15 K (vibrations below 60 cm^-1 counted as 60): 487.3 J/(mol K)
Rotational constants (GHz): 1.159, 0.543, 0.478